# Computed conformers (isolated molecules, atoms numbered as in the SMILES, hydrogens last, ±0.004 eV)

## NCC/C=C\C1CC1

{"conformer": "1", "shape": "H9-N1-C2-C3 60°; N1-C2-C3-C4 -67°; C2-C3-C4-C5 98°; C4-C5-C6-C7 -147°", "energy_above_the_lowest_ev": 0.000}
{"conformer": "2", "shape": "H9-N1-C2-C3 -60°; N1-C2-C3-C4 59°; C2-C3-C4-C5 86°; C4-C5-C6-C7 147°", "energy_above_the_lowest_ev": 0.060}
{"conformer": "3", "shape": "H9-N1-C2-C3 -55°; N1-C2-C3-C4 64°; C2-C3-C4-C5 -105°; C4-C5-C6-C7 -66°", "energy_above_the_lowest_ev": 0.103}
{"conformer": "4", "shape": "H9-N1-C2-C3 -59°; N1-C2-C3-C4 -178°; C2-C3-C4-C5 -115°; C4-C5-C6-C7 -74°", "energy_above_the_lowest_ev": 0.137}
{"conformer": "5", "shape": "H9-N1-C2-C3 178°; N1-C2-C3-C4 -175°; C2-C3-C4-C5 -114°; C4-C5-C6-C7 -147°", "energy_above_the_lowest_ev": 0.140}

## CC(C)C[Si@](C)(CN[C@H]1CCCCCCN1)CO[C@H]1CC[C@H]1CO

{"conformer": "1", "shape": "C1-C2-C4-Si5 -175°; C2-C4-Si5-C6 33°; C4-Si5-C7-N8 167°; Si5-C7-N8-C9 -166°; C7-N8-C9-C10 72°; hydrogen bond N16-H···O24 2.30 Å; hydrogen bond O24-H···N8 1.95 Å", "energy_above_the_lowest_ev": 0.000}
{"conformer": "2", "shape": "C1-C2-C4-Si5 -61°; C2-C4-Si5-C6 85°; C4-Si5-C7-N8 -168°; Si5-C7-N8-C9 -172°; C7-N8-C9-C10 162°; hydrogen bond O24-H···O18 1.95 Å", "energy_above_the_lowest_ev": 0.023}
{"conformer": "3", "shape": "C1-C2-C4-Si5 172°; C2-C4-Si5-C6 -37°; C4-Si5-C7-N8 -68°; Si5-C7-N8-C9 167°; C7-N8-C9-C10 157°; hydrogen bond O24-H···O18 2.20 Å; hydrogen bond O24-H···N8 2.28 Å", "energy_above_the_lowest_ev": 0.055}
{"conformer": "4", "shape": "C1-C2-C4-Si5 62°; C2-C4-Si5-C6 -86°; C4-Si5-C7-N8 175°; Si5-C7-N8-C9 172°; C7-N8-C9-C10 167°", "energy_above_the_lowest_ev": 0.272}
{"conformer": "5", "shape": "C1-C2-C4-Si5 76°; C2-C4-Si5-C6 -44°; C4-Si5-C7-N8 62°; Si5-C7-N8-C9 172°; C7-N8-C9-C10 66°; hydrogen bond O24-H···O18 2.03 Å", "energy_above_the_lowest_ev": 0.321}